**Bonds broken and formed (computed, gas phase, 298.15 K, bond dissociation enthalpies in kJ/mol, from a machine-learned potential, ±2 kJ/mol)**

COc1cc(N(C)C)cc(OC(C)=O)n1 + chlorine (ClCl) -> COc1cc(N(C)CCl)cc(OC(C)=O)n1 + hydrogen chloride (Cl): ΔH -132 kJ/mol
  broken: C-H in COc1cc(N(C)C)cc(OC(C)=O)n1 382, Cl-Cl in chlorine (ClCl) 242
  formed: C-Cl in COc1cc(N(C)CCl)cc(OC(C)=O)n1 325, H-Cl in hydrogen chloride (Cl) 431

COc1cc(N)nc(C(N)=O)c1 + hydrogen ([H][H]) -> methanol (CO) + NC(=O)c1cccc(N)n1: ΔH -37 kJ/mol
  broken: O-C in COc1cc(N)nc(C(N)=O)c1 436, H-H in hydrogen ([H][H]) 435
  formed: O-H in methanol (CO) 438, C-H in NC(=O)c1cccc(N)n1 470